**Proton affinities (calculated, gas phase, 298.15 K, machine-learned potential, ±0.5 kcal/mol)**

**OB(O)C[SiH2]OC(F)(F)F**

ion formed	atom	proton affinity (kcal/mol)
OB([OH2+])C[SiH2]OC(F)(F)F	O	184.9
OB(O)C[SiH2][OH+]C(F)(F)F	O	181.2

**CCC(=O)NC1CC2CSCCC2(N(C)c2cccc(NO)n2)C1**

ion formed	atom	proton affinity (kcal/mol)
CCC(=O)NC1CC2CSCCC2(N(C)c2cccc(NO)[nH+]2)C1	N	243.8
CCC(=O)NC1CC2CSCCC2([NH+](C)c2cccc(NO)n2)C1	N	241.3
CCC(=[OH+])NC1CC2CSCCC2(N(C)c2cccc(NO)n2)C1	O	228.4
CCC(=O)NC1CC2CSCCC2(N(C)c2cccc([NH2+]O)n2)C1	N	227.5
CCC(=O)NC1CC2C[SH+]CCC2(N(C)c2cccc(NO)n2)C1	S	222.0

**FC(F)C1CCCCO1**

ion formed	atom	proton affinity (kcal/mol)
FC(F)C1CCCC[OH+]1	O	193.0

**Fc1c[nH]c(-c2ccccc2)n1**

ion formed	atom	proton affinity (kcal/mol)
Fc1c[nH]c(-c2ccccc2)[nH+]1	N	222.2

**C=CCNC=CC(C)C**

ion formed	atom	proton affinity (kcal/mol)
C=CC[NH2+]C=CC(C)C	N	221.1

**CC(C)COC(=O)NCN(C)C**

ion formed	atom	proton affinity (kcal/mol)
CC(C)COC(=O)NC[NH+](C)C	N	233.7

**FC(F)C1CNSC1**

ion formed	atom	proton affinity (kcal/mol)
FC(F)C1C[NH2+]SC1	N	212.9
FC(F)C1CN[SH+]C1	S	197.2